Reaction thermochemistry (computed, isolated molecules, 298.15 K, machine-learned potential, ±3 kJ/mol):

reaction	heat of reaction (kJ/mol)	ΔG (kJ/mol)
CC(=O)NC1CCCCC1C=O + NO (hydroxylamine) = CC(=O)NC1CCCCC1C=NO + O (water)	-54.4	-50.8
CC(=O)NC1CCCCC1C=O + O (water) = CC(=O)O (acetic acid) + NC1CCCCC1C=O	21.7	16.4
CC(=O)NC1CCCCC1C=O + [H][H] (hydrogen) = CC(=O)NC1CCCCC1CO	-87.1	-46.7
CC(=O)NC1CCCCC1C=O + CN (methylamine) = CN=CC1CCCCC1NC(C)=O + O (water)	-22.9	-18.9
CC(=O)NC1CCCCC1C=O + C (methane) = C=O (formaldehyde) + CC(=O)NC1CCCCC1C	45.7	39.0
CC(=O)NC1CCCCC1C=O + CO (methanol) = COC(O)C1CCCCC1NC(C)=O	-44.7	9.7
CC(=O)NC1CCCCC1C=O + ClCl (chlorine) = CC(=O)NC1C(Cl)CCCC1C=O + Cl (hydrogen chloride)	-130.3	-129.5
CC(=O)NC1CCCCC1C=O + OO (hydrogen peroxide) = CC(=O)NC1CCCCC1C(=O)O + O (water)	-370.8	-364.4
CC(=O)NC1CCCCC1CN + C (methane) = CC(=O)NC1CCCCC1C + CN (methylamine)	25.5	13.8
CC(=O)NC1CCCCC1CN + ClCl (chlorine) = CC(=O)NC1C(Cl)CCCC1CN + Cl (hydrogen chloride)	-135.1	-131.7
CC(=O)NC1CCCCC1CN + O (water) = CC(=O)O (acetic acid) + NCC1CCCCC1N	30.7	24.0
CC(=O)NC1CCCCC1CN + ClCl (chlorine) = CC(=O)NC1CCCC(Cl)C1CN + Cl (hydrogen chloride)	-130.3	-127.0
CC(=O)NC1CCCCC1CO = C=C1CCCCC1NC(C)=O + O (water)	52.1	0.0
CC(=O)NC1CCCCC1CO = CC(=O)NC1CCCCC1C=O + [H][H] (hydrogen)	87.1	46.7
CC(=O)NC1CCCCC1CO + ClCl (chlorine) = CC(=O)NC1CCCCC1C(O)Cl + Cl (hydrogen chloride)	-123.9	-123.6
CC(=O)NC1CCCCC1CO + O (water) = CC(=O)O (acetic acid) + NC1CCCCC1CO	31.2	23.6
CC(=O)NC1CCCCC1CO + C (methane) = CC (ethane) + O=CNC1CCCCC1CO	56.8	52.3
CC(=O)NC1CCCCC1CO + ClCl (chlorine) = CC(=O)NC1CCCCC1(Cl)CO + Cl (hydrogen chloride)	-120.0	-120.9
CC(=O)NC1CCCCC1Cc1ccccc1 + O (water) = CC(=O)O (acetic acid) + NC1CCCCC1Cc1ccccc1	25.3	21.3
CC(=O)NC1CCCCC1Cc1ccccc1 + C (methane) = CC(=O)NC1CCCCC1C + Cc1ccccc1 (toluene)	14.2	0.4
CC(=O)NC1CCCCC1Cc1ccccc1 + ClCl (chlorine) = CC(=O)NC1CCCCC1Cc1cccc(Cl)c1 + Cl (hydrogen chloride)	-125.2	-121.6
CC(=O)NC1CCCCC1Cc1ccccc1 + O[N+](=O)[O-] (nitric acid) = CC(=O)NC1CCCCC1Cc1ccccc1[N+](=O)[O-] + O (water)	-120.4	-109.4
CC(=O)NC1CCCCC1Cc1ccccc1 + ClCl (chlorine) = CC(=O)NC1CCCCC1(Cl)Cc1ccccc1 + Cl (hydrogen chloride)	-146.0	-139.2
CC(=O)NC1CCCCC1Cc1ccccc1 + ClCl (chlorine) = CC(=O)NC1CCCCC1Cc1ccc(Cl)cc1 + Cl (hydrogen chloride)	-121.0	-115.6
CC(=O)NC1CCCCC1Cc1ccccc1 + ClCl (chlorine) = CC(=O)NC1C(Cl)CCCC1Cc1ccccc1 + Cl (hydrogen chloride)	-137.0	-131.2
CC(=O)NC1CCCCC1Cc1ccccc1 + O[N+](=O)[O-] (nitric acid) = CC(=O)NC1CCCCC1Cc1cccc([N+](=O)[O-])c1 + O (water)	-131.6	-123.7